## Enthalpies of isomers, calculated (isolated molecules, 298.15 K)

### C11H14 (±0.009 eV)

{"isomer": "CC/C(C)=C/c1ccccc1", "enthalpy_above_the_lowest_of_these_ev": 0.000}
{"isomer": "CC/C(C)=C\\c1ccccc1", "enthalpy_above_the_lowest_of_these_ev": 0.004}

### C10H9FN2 (±0.01 eV)

{"isomer": "C/N=C(\\C#N)Cc1ccc(F)cc1", "enthalpy_above_the_lowest_of_these_ev": 0.000}
{"isomer": "C/N=C(/C#N)Cc1ccc(F)cc1", "enthalpy_above_the_lowest_of_these_ev": 0.174}

### C14H18ClN (±0.011 eV)

{"isomer": "C=C[C@H](N/C=C/C(C)C)c1ccc(Cl)cc1", "enthalpy_above_the_lowest_of_these_ev": 0.000}
{"isomer": "C=C[C@H](N/C=C\\C(C)C)c1ccc(Cl)cc1", "enthalpy_above_the_lowest_of_these_ev": 0.071}

### C2H3FN2O2 (±0.007 eV)

{"isomer": "O=[N+]([O-])[C@H]1N[C@@H]1F", "enthalpy_above_the_lowest_of_these_ev": 0.000}
{"isomer": "O=[N+]([O-])[C@H]1N[C@H]1F", "enthalpy_above_the_lowest_of_these_ev": 0.223}

### C13H17N3O (±0.012 eV)

{"isomer": "NC(=O)[C@H]1C[C@H]2CCC[C@@H]2c2ccncc2N1", "enthalpy_above_the_lowest_of_these_ev": 0.000}
{"isomer": "NC(=O)[C@H]1C[C@@H]2CCC[C@H]2c2ccncc2N1", "enthalpy_above_the_lowest_of_these_ev": 0.044}
{"isomer": "NC(=O)[C@H]1C[C@@H]2CCC[C@@H]2c2ccncc2N1", "enthalpy_above_the_lowest_of_these_ev": 0.046}
{"isomer": "NC(=O)[C@H]1C[C@H]2CCC[C@H]2c2ccncc2N1", "enthalpy_above_the_lowest_of_these_ev": 0.090}

### C4H7NOSi (±0.007 eV)

{"isomer": "N#CCO/C=C/[SiH3]", "enthalpy_above_the_lowest_of_these_ev": 0.000}
{"isomer": "N#CCO/C=C\\[SiH3]", "enthalpy_above_the_lowest_of_these_ev": 0.106}

### C10H18N6O (±0.012 eV)

{"isomer": "CON[C@H]1CC[C@H]2NCc3[nH]nnc3[C@]21CN", "enthalpy_above_the_lowest_of_these_ev": 0.000}
{"isomer": "CON[C@H]1CC[C@@H]2NCc3[nH]nnc3[C@@]21CN", "enthalpy_above_the_lowest_of_these_ev": 0.115}
{"isomer": "CON[C@H]1CC[C@H]2NCc3[nH]nnc3[C@@]21CN", "enthalpy_above_the_lowest_of_these_ev": 0.252}
{"isomer": "CON[C@H]1CC[C@@H]2NCc3[nH]nnc3[C@]21CN", "enthalpy_above_the_lowest_of_these_ev": 0.300}

### C7H13NO3 (±0.02 eV)

{"isomer": "O=C(O)N1CCC(CO)CC1", "enthalpy_above_the_lowest_of_these_ev": 0.000}
{"isomer": "COC(=O)N1CCC(O)CC1", "enthalpy_above_the_lowest_of_these_ev": 0.408}
{"isomer": "CC(=O)OC1CCN(O)CC1", "enthalpy_above_the_lowest_of_these_ev": 1.787}
{"isomer": "CC(=O)ON1CCC(O)CC1", "enthalpy_above_the_lowest_of_these_ev": 1.924}
{"isomer": "COC(=O)C1CCN(O)CC1", "enthalpy_above_the_lowest_of_these_ev": 2.007}